## Bonds broken and formed (computed, isolated molecules, 298.15 K, bond dissociation enthalpies in kJ/mol, ±1.8 kJ/mol)

O=CCNCF + S (hydrogen sulfide) -> FCS + NCC=O: ΔH 26.9 kJ/mol
  broken: C-N in O=CCNCF 385.3, S-H in S (hydrogen sulfide) 380.5
  formed: C-S in FCS 317.3, N-H in NCC=O 421.6